# Conformers, computed (isolated molecules, atoms numbered as in the SMILES, hydrogens last, machine-learned potential, ±0.1 kcal/mol)

## O=C(N[C@@H]1C[C@@H]2CCCC[C@H]2CS1)[C@H]1C[C@@H]2CCC[C@H]2O1

conformer	shape	energy above the lowest (kcal/mol)
1	O1-C2-N3-C4 3°; C2-N3-C4-C5 -119°; O1-C2-C14-C15 62°; N3 on C4 equatorial; C7 on C6 equatorial; C10 on C11 equatorial; C5 on C6 equatorial; C12 on C11 equatorial; hydrogen bond N3-H···O21 2.08 Å	0.00
2	O1-C2-N3-C4 3°; C2-N3-C4-C5 -111°; O1-C2-C14-C15 61°; N3 on C4 equatorial; C7 on C6 equatorial; C10 on C11 equatorial; C5 on C6 equatorial; C12 on C11 equatorial	0.07
3	O1-C2-N3-C4 -8°; C2-N3-C4-C5 50°; O1-C2-C14-C15 57°; N3 on C4 equatorial; C7 on C6 equatorial; C10 on C11 equatorial; C5 on C6 equatorial; C12 on C11 equatorial; hydrogen bond N3-H···O21 2.03 Å	2.40
4	O1-C2-N3-C4 -164°; C2-N3-C4-C5 -152°; O1-C2-C14-C15 88°; N3 on C4 equatorial; C7 on C6 equatorial; C10 on C11 equatorial; C5 on C6 equatorial; C12 on C11 equatorial	6.00
5	O1-C2-N3-C4 5°; C2-N3-C4-C5 -129°; O1-C2-C14-C15 61°; hydrogen bond N3-H···O21 2.08 Å	6.36

## O=C(N[C@@H]1C[C@H]2CCCC[C@@H]2CS1)[C@@H]1C[C@@H]2CCC[C@@H]2O1

conformer	shape	energy above the lowest (kcal/mol)
1	O1-C2-N3-C4 3°; C2-N3-C4-C5 -75°; O1-C2-C14-C15 -70°; N3 on C4 axial; C7 on C6 equatorial; C10 on C11 equatorial; C5 on C6 equatorial; C12 on C11 equatorial	0.00
2	O1-C2-N3-C4 -1°; C2-N3-C4-C5 -98°; O1-C2-C14-C15 -73°	3.38
3	O1-C2-N3-C4 -2°; C2-N3-C4-C5 -92°; O1-C2-C14-C15 -72°	3.43
4	O1-C2-N3-C4 -175°; C2-N3-C4-C5 -158°; O1-C2-C14-C15 4°; N3 on C4 axial; C7 on C6 equatorial; C10 on C11 equatorial; C5 on C6 equatorial; C12 on C11 equatorial	6.26
5	O1-C2-N3-C4 -6°; C2-N3-C4-C5 51°; O1-C2-C14-C15 -70°; hydrogen bond N3-H···O21 2.07 Å	6.97